Vibrations (computed, isolated molecules, harmonic):

CC(=O)[C@@H]1[C@@H](OC(F)(F)F)O[C@](O)(C(C)=O)[C@H]([N+](=O)[O-])[C@@H]1OCO, C11H14F3NO9

Vibrational wavenumbers, cm⁻¹: 15, 22, 40, 49, 52, 57, 83, 92, 106, 119, 138, 141, 153, 161, 176, 178, 189, 199, 231, 239, 285, 309, 336, 361, 369, 396, 408, 423, 445, 490, 495, 510, 527, 553, 558, 566, 595, 603, 616, 629, 664, 680, 697, 718, 743, 782, 828, 869, 893, 926, 950, 976, 980, 1002, 1017, 1043, 1050, 1067, 1070, 1085, 1103, 1128, 1131, 1142, 1168, 1198, 1215, 1219, 1243, 1258, 1285, 1287, 1299, 1314, 1340, 1361, 1367, 1397, 1404, 1405, 1411, 1413, 1426, 1430, 1444, 1458, 1469, 1481, 1487, 1491, 1528, 1613, 1772, 1790, 3035, 3049, 3058, 3060, 3089, 3101, 3116, 3122, 3140, 3153, 3170, 3176, 3634, 3811
Zero-point energy: 725 kJ/mol
Entropy at 298.15 K (vibrations below 60 cm^-1 counted as 60): 679.1 J/(mol K)
Rotational constants (GHz): 0.337, 0.211, 0.153

C=C[C@@H](OC/C=C/S)c1ccc(C)cc1, C13H16OS

Vibrational wavenumbers, cm⁻¹: 18, 21, 42, 51, 66, 85, 135, 161, 171, 200, 218, 248, 280, 306, 342, 364, 390, 412, 423, 506, 511, 571, 599, 648, 651, 738, 763, 794, 812, 833, 857, 865, 940, 947, 947, 962, 967, 989, 991, 1009, 1015, 1027, 1041, 1065, 1097, 1120, 1127, 1157, 1198, 1226, 1242, 1265, 1288, 1311, 1318, 1324, 1333, 1358, 1376, 1401, 1418, 1443, 1448, 1496, 1500, 1503, 1551, 1626, 1662, 1668, 1692, 2704, 2991, 3022, 3039, 3095, 3106, 3128, 3152, 3155, 3162, 3164, 3168, 3169, 3180, 3188, 3255
Zero-point energy: 669 kJ/mol
Entropy at 298.15 K (vibrations below 60 cm^-1 counted as 60): 539.8 J/(mol K)
Rotational constants (GHz): 0.580, 0.357, 0.250

C=C[C@@H](OC/C=C\S)c1ccc(C)cc1, C13H16OS

Vibrational wavenumbers, cm⁻¹: 18, 22, 29, 38, 67, 86, 121, 161, 194, 208, 222, 287, 323, 338, 368, 393, 412, 421, 467, 507, 564, 587, 646, 648, 650, 708, 738, 756, 796, 833, 856, 864, 919, 946, 950, 954, 962, 975, 988, 1006, 1011, 1022, 1041, 1064, 1065, 1116, 1127, 1151, 1198, 1227, 1237, 1242, 1288, 1306, 1320, 1334, 1362, 1374, 1385, 1410, 1418, 1444, 1450, 1496, 1498, 1503, 1552, 1626, 1651, 1663, 1692, 2673, 2998, 3036, 3039, 3080, 3105, 3129, 3155, 3164, 3165, 3169, 3169, 3182, 3187, 3188, 3252
Zero-point energy: 670 kJ/mol
Entropy at 298.15 K (vibrations below 60 cm^-1 counted as 60): 532.5 J/(mol K)
Rotational constants (GHz): 1.024, 0.292, 0.252

O=CCC(O)(O)c1ccc(F)cc1, C9H9FO3

Vibrational wavenumbers, cm⁻¹: 41, 68, 92, 110, 176, 217, 237, 292, 343, 355, 402, 406, 425, 479, 502, 552, 561, 639, 643, 681, 734, 746, 832, 836, 852, 868, 923, 963, 972, 989, 1007, 1035, 1106, 1118, 1139, 1175, 1234, 1259, 1265, 1319, 1322, 1346, 1373, 1426, 1436, 1443, 1473, 1553, 1645, 1659, 1768, 2956, 3049, 3105, 3197, 3212, 3217, 3226, 3687, 3812
Zero-point energy: 440 kJ/mol
Entropy at 298.15 K (vibrations below 60 cm^-1 counted as 60): 447.5 J/(mol K)
Rotational constants (GHz): 2.348, 0.390, 0.372

CC(=O)[C@@H](CNc1ccccc1)OC(=O)[C@@H]1CCOO1, C14H17NO5

Vibrational wavenumbers, cm⁻¹: 18, 28, 32, 47, 52, 55, 66, 82, 122, 128, 162, 178, 218, 261, 293, 301, 310, 342, 389, 416, 446, 488, 496, 516, 541, 568, 616, 622, 628, 656, 665, 706, 721, 763, 769, 817, 823, 834, 838, 875, 895, 920, 954, 964, 975, 977, 990, 992, 1012, 1031, 1041, 1049, 1067, 1079, 1104, 1108, 1117, 1155, 1171, 1206, 1213, 1233, 1247, 1256, 1261, 1284, 1295, 1318, 1329, 1351, 1369, 1369, 1373, 1384, 1402, 1404, 1468, 1474, 1480, 1497, 1500, 1519, 1533, 1550, 1638, 1656, 1775, 1792, 3050, 3054, 3063, 3067, 3096, 3105, 3117, 3122, 3135, 3164, 3169, 3169, 3182, 3191, 3206, 3211, 3600
Zero-point energy: 786 kJ/mol
Entropy at 298.15 K (vibrations below 60 cm^-1 counted as 60): 601.0 J/(mol K)
Rotational constants (GHz): 0.588, 0.190, 0.161

CC(=O)[C@@H](CNc1ccccc1)OC(=O)[C@H]1CCOO1, C14H17NO5

Vibrational wavenumbers, cm⁻¹: 23, 27, 36, 47, 57, 59, 75, 92, 127, 145, 186, 192, 212, 260, 281, 309, 322, 328, 410, 418, 463, 499, 505, 515, 529, 582, 600, 604, 627, 673, 678, 708, 713, 766, 805, 820, 829, 839, 841, 866, 896, 904, 924, 958, 977, 978, 993, 997, 1012, 1028, 1041, 1048, 1053, 1084, 1101, 1110, 1120, 1155, 1171, 1202, 1228, 1234, 1247, 1257, 1273, 1282, 1296, 1306, 1318, 1347, 1359, 1363, 1373, 1391, 1394, 1397, 1473, 1474, 1483, 1499, 1502, 1521, 1534, 1554, 1640, 1656, 1770, 1791, 3044, 3064, 3072, 3083, 3097, 3105, 3117, 3132, 3136, 3162, 3169, 3170, 3183, 3188, 3199, 3211, 3571
Zero-point energy: 786 kJ/mol
Entropy at 298.15 K (vibrations below 60 cm^-1 counted as 60): 593.9 J/(mol K)
Rotational constants (GHz): 0.385, 0.335, 0.216